## Calculated bond strengths (gas phase, 298.15 K, some bonds left out, ±0.4 kcal/mol)

### NCOCC=O

bond	radicals formed	bond dissociation enthalpy (kcal/mol)
C-O	NC[O] + [CH2]C=O	76.2
C-C	[CH2]OCN + [CH]=O (formyl radical)	78.0
C-H	NCO[CH]C=O + [H] (hydrogen atom)	81.5
C-O	[CH2]N + [O]CC=O	84.1
C-N	[NH2] (amino radical) + [CH2]OCC=O	88.4
C-H	NCOC[C]=O + [H] (hydrogen atom)	88.7
C-H	N[CH]OCC=O + [H] (hydrogen atom)	95.0
N-H	[NH]COCC=O + [H] (hydrogen atom)	102.0

### NCOCCCO

bond	radicals formed	bond dissociation enthalpy (kcal/mol)
C-O	[CH2]N + [O]CCCO	84.0
C-O	NC[O] + [CH2]CCO	86.5
C-C	[CH2]OCN + [CH2]CO	87.3
C-N	[NH2] (amino radical) + [CH2]OCCCO	87.6
C-C	[CH2]COCN + [CH2]O	88.1
C-H	NCOCC[CH]O + [H] (hydrogen atom)	92.5
C-H	NCO[CH]CCO + [H] (hydrogen atom)	94.4
C-H	N[CH]OCCCO + [H] (hydrogen atom)	94.8
C-O	[CH2]CCOCN + [OH] (hydroxyl radical)	95.0
C-H	NCOC[CH]CO + [H] (hydrogen atom)	100.3
N-H	[NH]COCCCO + [H] (hydrogen atom)	102.6
O-H	NCOCCC[O] + [H] (hydrogen atom)	105.0

### NCOCCO

bond	radicals formed	bond dissociation enthalpy (kcal/mol)
C-O	[CH2]N + [O]CCO	84.0
C-C	[CH2]OCN + [CH2]O	84.3
C-O	NC[O] + [CH2]CO	86.6
C-N	[NH2] (amino radical) + [CH2]OCCO	87.8
C-H	NCOC[CH]O + [H] (hydrogen atom)	93.1
C-H	N[CH]OCCO + [H] (hydrogen atom)	94.7
C-O	[CH2]COCN + [OH] (hydroxyl radical)	95.8
C-H	NCO[CH]CO + [H] (hydrogen atom)	95.9
N-H	[NH]COCCO + [H] (hydrogen atom)	102.2
O-H	NCOCC[O] + [H] (hydrogen atom)	106.6

### NCOCS

bond	radicals formed	bond dissociation enthalpy (kcal/mol)
C-S	[CH2]OCN + [SH] (sulfanyl radical)	71.9
C-O	NC[O] + [CH2]S	79.7
C-O	[CH2]N + [O]CS	83.9
S-H	NCOC[S] + [H] (hydrogen atom)	87.1
C-N	[NH2] (amino radical) + [CH2]OCS	88.7
C-H	NCO[CH]S + [H] (hydrogen atom)	93.7
C-H	N[CH]OCS + [H] (hydrogen atom)	95.1
N-H	[NH]COCS + [H] (hydrogen atom)	102.6

### O=C(O)COCBr

bond	radicals formed	bond dissociation enthalpy (kcal/mol)
C-Br	[CH2]OCC(=O)O + [Br] (bromine atom)	70.3
C-O	[CH2]C(=O)O + [O]CBr	79.6
C-O	[O]CC(=O)O + [CH2]Br	88.1
C-C	O=[C]O + [CH2]OCBr	88.8
C-H	O=C(O)[CH]OCBr + [H] (hydrogen atom)	91.2
C-H	O=C(O)CO[CH]Br + [H] (hydrogen atom)	98.3
C-O	O=[C]COCBr + [OH] (hydroxyl radical)	109.0
O-H	[O]C(=O)COCBr + [H] (hydrogen atom)	111.7

### O=C(O)COCC(=O)O

bond	radicals formed	bond dissociation enthalpy (kcal/mol)
C-O	[CH2]C(=O)O + [O]CC(=O)O	80.8
C-H	O=C(O)[CH]OCC(=O)O + [H] (hydrogen atom)	87.9
C-C	O=[C]O + [CH2]OCC(=O)O	88.6
C-O	O=[C]COCC(=O)O + [OH] (hydroxyl radical)	108.6
O-H	[O]C(=O)COCC(=O)O + [H] (hydrogen atom)	111.0

### O=C(O)COCC1CC1

bond	radicals formed	bond dissociation enthalpy (kcal/mol)
C-O	[CH2]C(=O)O + [O]CC1CC1	79.1
C-O	[O]CC(=O)O + [CH2]C1CC1	84.5
C-C	O=[C]O + [CH2]OCC1CC1	87.2
C-H	O=C(O)[CH]OCC1CC1 + [H] (hydrogen atom)	87.8
C-H	O=C(O)CO[CH]C1CC1 + [H] (hydrogen atom)	94.9
C-C	[CH2]OCC(=O)O + [CH]1CC1	97.2
C-H	O=C(O)COC[C]1CC1 + [H] (hydrogen atom)	107.8
C-O	O=[C]COCC1CC1 + [OH] (hydroxyl radical)	108.3
C-H	O=C(O)COCC1[CH]C1 + [H] (hydrogen atom)	108.9
O-H	[O]C(=O)COCC1CC1 + [H] (hydrogen atom)	110.4

### O=C(O)COCCO

bond	radicals formed	bond dissociation enthalpy (kcal/mol)
C-O	[CH2]C(=O)O + [O]CCO	79.9
C-C	[CH2]OCC(=O)O + [CH2]O	86.4
C-C	O=[C]O + [CH2]OCCO	87.3
C-H	O=C(O)[CH]OCCO + [H] (hydrogen atom)	88.1
C-O	[O]CC(=O)O + [CH2]CO	88.6
C-H	O=C(O)COC[CH]O + [H] (hydrogen atom)	94.9
C-H	O=C(O)CO[CH]CO + [H] (hydrogen atom)	95.7
C-O	[CH2]COCC(=O)O + [OH] (hydroxyl radical)	96.5
O-H	[O]CCOCC(=O)O + [H] (hydrogen atom)	107.0
C-O	O=[C]COCCO + [OH] (hydroxyl radical)	108.5